# Computed proton affinities (isolated molecules, 298.15 K, ±2 kJ/mol)

## OCCC1CCC(F)C1

ion formed	atom	proton affinity (kJ/mol)
[OH2+]CCC1CCC(F)C1	O	847

## OCCC1CCCCN1

ion formed	atom	proton affinity (kJ/mol)
OCCC1CCCC[NH2+]1	N	992

## OCCC1CCCCO1

ion formed	atom	proton affinity (kJ/mol)
OCCC1CCCC[OH+]1	O	891

## OCCC1CCCNC1

ion formed	atom	proton affinity (kJ/mol)
OCCC1CCC[NH2+]C1	N	974

## OCCC1CCCSC1

ion formed	atom	proton affinity (kJ/mol)
OCCC1CCC[SH+]C1	S	879

## OCCC1CCNC1

ion formed	atom	proton affinity (kJ/mol)
OCCC1CC[NH2+]C1	N	986